**Computed geometry (gas phase, Å, at the energy minimum)**

O=C(C[N+](=O)[O-])OCC(F)(F)F, C4H4F3NO4

16
O=C(C[N+](=O)[O-])OCC(F)(F)F C4H4F3NO4
O 0.81 -1.33 -0.83
C 0.55 -0.60 0.08
C 1.15 -0.65 1.46
N 2.14 -1.76 1.52
O 1.71 -2.85 1.85
O 3.29 -1.49 1.21
O -0.33 0.41 0.02
C -0.97 0.55 -1.25
C -1.93 1.70 -1.12
F -1.31 2.84 -0.82
F -2.57 1.87 -2.28
F -2.85 1.48 -0.18
H 0.38 -0.84 2.20
H 1.68 0.28 1.68
H -0.24 0.77 -2.02
H -1.52 -0.36 -1.50

Rotational constants (GHz): 2.770, 0.350, 0.347

CC(=O)[C@]12CCCCC[C@]1(NN)C[C@H](C)C2, C13H24N2O

40
CC(=O)[C@]12CCCCC[C@]1(NN)C[C@H](C)C2 C13H24N2O
C 1.45 -2.64 0.44
C 1.16 -1.31 -0.23
O 1.71 -1.05 -1.28
C 0.23 -0.33 0.51
C -0.84 -1.08 1.30
C -1.88 -1.93 0.53
C -1.84 -1.90 -1.00
C -2.12 -0.54 -1.64
C -0.91 0.38 -1.74
C -0.31 0.82 -0.40
N -1.28 1.55 0.44
N -1.81 2.75 -0.11
C 0.92 1.71 -0.58
C 1.64 1.71 0.77
C 3.16 1.79 0.61
C 1.17 0.43 1.49
H 2.28 -3.11 -0.07
H 0.57 -3.28 0.38
H 1.68 -2.51 1.50
H -1.35 -0.34 1.92
H -0.33 -1.73 2.02
H -1.79 -2.97 0.84
H -2.88 -1.61 0.83
H -0.89 -2.28 -1.38
H -2.60 -2.61 -1.34
H -2.49 -0.71 -2.66
H -2.94 -0.05 -1.11
H -1.18 1.27 -2.30
H -0.13 -0.11 -2.32
H -2.09 0.96 0.60
H -1.19 3.51 0.14
H -1.84 2.72 -1.13
H 0.64 2.71 -0.91
H 1.55 1.28 -1.35
H 1.31 2.57 1.35
H 3.52 0.93 0.05
H 3.45 2.69 0.07
H 3.66 1.81 1.58
H 0.61 0.67 2.38
H 2.02 -0.19 1.79

Rotational constants (GHz): 0.675, 0.573, 0.416